# Computed conformers (isolated molecules, atoms numbered as in the SMILES, hydrogens last, ±0.4 kJ/mol)

## CC(=O)/C=C/C=C\Cl

conformer,shape,ΔE (kJ/mol)
1,C1-C2-C4-C5 0°; C4-C5-C6-C7 180°,0.0
2,C1-C2-C4-C5 178°; C4-C5-C6-C7 179°,3.3
3,C1-C2-C4-C5 178°; C4-C5-C6-C7 -14°,15.9
4,C1-C2-C4-C5 -2°; C4-C5-C6-C7 -19°,17.5

## COc1ccc(CC(=O)OC(=O)CC(C)C)cc1

conformer,shape,ΔE (kJ/mol)
1,C1-O2-C3-C4 178°; C5-C6-C7-C8 -84°; C6-C7-C8-O9 102°; C7-C8-O10-C11 163°; C8-O10-C11-O12 138°,0.0
2,C1-O2-C3-C4 179°; C5-C6-C7-C8 -57°; C6-C7-C8-O9 138°; C7-C8-O10-C11 -45°; C8-O10-C11-O12 -21°,1.4
3,C1-O2-C3-C4 0°; C5-C6-C7-C8 -57°; C6-C7-C8-O9 125°; C7-C8-O10-C11 -38°; C8-O10-C11-O12 -7°,2.1
4,C1-O2-C3-C4 179°; C5-C6-C7-C8 -113°; C6-C7-C8-O9 -126°; C7-C8-O10-C11 -126°; C8-O10-C11-O12 7°,4.1
5,C1-O2-C3-C4 -180°; C5-C6-C7-C8 -106°; C6-C7-C8-O9 -103°; C7-C8-O10-C11 -160°; C8-O10-C11-O12 -135°,4.3

## C[C@H](CCC(C)(C)C)S(C)(=O)=O

conformer,shape,ΔE (kJ/mol)
1,C1-C2-C3-C4 66°; C2-C3-C4-C5 175°; C3-C4-C5-C6 178°; C1-C2-S9-C10 65°,0.0
2,C1-C2-C3-C4 66°; C2-C3-C4-C5 174°; C3-C4-C5-C6 178°; C1-C2-S9-C10 -62°,0.3
3,C1-C2-C3-C4 -56°; C2-C3-C4-C5 -180°; C3-C4-C5-C6 61°; C1-C2-S9-C10 -71°,3.1
4,C1-C2-C3-C4 171°; C2-C3-C4-C5 -169°; C3-C4-C5-C6 64°; C1-C2-S9-C10 -50°,4.1
5,C1-C2-C3-C4 -59°; C2-C3-C4-C5 177°; C3-C4-C5-C6 -61°; C1-C2-S9-C10 175°,5.0

## C#C[C@H]1N[C@@H]2CCN[C@H]2CO1

conformer,shape,ΔE (kJ/mol)
1,differs in other angles,0.0
2,differs in other angles,17.2

## CP(C)/C=C\[C@H](O)c1cccs1

conformer,shape,ΔE (kJ/mol)
1,C1-P2-C4-C5 -105°; C4-C5-C6-O7 -151°; C5-C6-O7-H22 -174°; C5-C6-C8-C9 -109°,0.0
2,C1-P2-C4-C5 151°; C4-C5-C6-O7 -150°; C5-C6-O7-H22 -175°; C5-C6-C8-C9 -105°,0.1
3,C1-P2-C4-C5 141°; C4-C5-C6-O7 -142°; C5-C6-O7-H22 -175°; C5-C6-C8-C9 86°,1.8
4,C1-P2-C4-C5 161°; C4-C5-C6-O7 -160°; C5-C6-O7-H22 -172°; C5-C6-C8-C9 47°,5.0

## Fc1ccc([C@H]2C[C@H]2CCl)cc1

conformer,shape,ΔE (kJ/mol)
1,C4-C5-C6-C7 -149°; C7-C8-C9-Cl10 160°,0.0
2,C4-C5-C6-C7 -148°; C7-C8-C9-Cl10 -81°,2.5
3,C4-C5-C6-C7 -144°; C7-C8-C9-Cl10 14°,13.1